**Acidities, calculated (isolated molecules, 298.15 K, ±0.5 kcal/mol)**

CS(=O)(=O)C1CN(S)CCO1

ion formed: atom, deprotonation enthalpy (kcal/mol)
CS(=O)(=O)C1CN([S-])CCO1: S, 339.4
[CH2-]S(=O)(=O)C1CN(S)CCO1: C, 361.2
CS(=O)(=O)[C-]1CN(S)CCO1: C, 363.9

C[Si](C)(C)c1cc[nH]n1

C[Si](C)(C)c1cc[n-]n1: N, 350.0